# Computed deprotonation enthalpies of O=C(CF)OCCl (isolated molecules, 298.15 K, ±0.4 kcal/mol)

ion formed	atom	deprotonation enthalpy (kcal/mol)
O=C([CH-]F)OCCl	C	358.2